## Enthalpies of homolysis, calculated (isolated molecules, 298.15 K, from a machine-learned potential, ±0.5 kcal/mol)

### Nc1ncncn1

| bond | radicals formed | enthalpy of homolysis (kcal/mol) |
| --- | --- | --- |
| C-N | [NH2] (amino radical) + [c]1ncncn1 | 114.1 |
| N-H | [NH]c1ncncn1 + [H] (hydrogen atom) | 109.9 |
| C-H | Nc1n[c]ncn1 + [H] (hydrogen atom) | 107.7 |

### O=C(O)c1cc(Br)[nH]n1

| bond | radicals formed | enthalpy of homolysis (kcal/mol) |
| --- | --- | --- |
| C-O | O=[C]c1cc(Br)[nH]n1 + [OH] (hydroxyl radical) | 109.4 |
| C-C | O=[C]O + Brc1c[c]n[nH]1 | 109.7 |
| C-Br | O=C(O)c1c[c][nH]n1 + [Br] (bromine atom) | 85.8 |
| O-H | [O]C(=O)c1cc(Br)[nH]n1 + [H] (hydrogen atom) | 110.8 |
| C-H | O=C(O)c1[c]c(Br)[nH]n1 + [H] (hydrogen atom) | 123.7 |
| N-H | O=C(O)C1=N[N]C(Br)=C1 + [H] (hydrogen atom) | 106.1 |

### C[Si](C)(C)CC(CCCc1cncnc1)Oc1ncoc1F

| bond | radicals formed | enthalpy of homolysis (kcal/mol) |
| --- | --- | --- |
| C-Si | [CH3] (methyl radical) + C[Si](C)CC(CCCc1cncnc1)Oc1ncoc1F | 93.0 |
| C-Si | C[Si](C)C + [CH2]C(CCCc1cncnc1)Oc1ncoc1F | 93.6 |
| C-C | [CH2][Si](C)(C)C + Fc1ocnc1O[CH]CCCc1cncnc1 | 88.5 |
| C-C | C[Si](C)(C)C[CH]Oc1ncoc1F + [CH2]CCc1cncnc1 | 89.6 |
| C-C | [CH2]C(C[Si](C)(C)C)Oc1ncoc1F + [CH2]Cc1cncnc1 | 92.6 |
| C-C | [CH2]CC(C[Si](C)(C)C)Oc1ncoc1F + [CH2]c1cncnc1 | 79.9 |
| C-C | [CH2]CCC(C[Si](C)(C)C)Oc1ncoc1F + [c]1cncnc1 | 107.2 |
| C-O | C[Si](C)(C)C[CH]CCCc1cncnc1 + [O]c1ncoc1F | 61.2 |
| C-O | C[Si](C)(C)CC([O])CCCc1cncnc1 + Fc1[c]nco1 | 109.7 |
| C-F | C[Si](C)(C)CC(CCCc1cncnc1)Oc1[c]ocn1 + [F] (fluorine atom) | 129.2 |
| C-H | [CH2][Si](C)(C)CC(CCCc1cncnc1)Oc1ncoc1F + [H] (hydrogen atom) | 101.1 |
| C-H | C[Si](C)(C)[CH]C(CCCc1cncnc1)Oc1ncoc1F + [H] (hydrogen atom) | 97.9 |
| C-H | C[Si](C)(C)C[C](CCCc1cncnc1)Oc1ncoc1F + [H] (hydrogen atom) | 95.7 |
| C-H | C[Si](C)(C)CC([CH]CCc1cncnc1)Oc1ncoc1F + [H] (hydrogen atom) | 99.1 |
| C-H | C[Si](C)(C)CC(C[CH]Cc1cncnc1)Oc1ncoc1F + [H] (hydrogen atom) | 98.8 |
| C-H | C[Si](C)(C)CC(CC[CH]c1cncnc1)Oc1ncoc1F + [H] (hydrogen atom) | 89.1 |
| C-H | C[Si](C)(C)CC(CCCc1[c]ncnc1)Oc1ncoc1F + [H] (hydrogen atom) | 105.7 |
| C-H | C[Si](C)(C)CC(CCCc1cn[c]nc1)Oc1ncoc1F + [H] (hydrogen atom) | 109.0 |
| C-H | C[Si](C)(C)CC(CCCc1cncnc1)Oc1n[c]oc1F + [H] (hydrogen atom) | 118.5 |

### CSN1CC(C(C)=O)CC1=O

| bond | radicals formed | enthalpy of homolysis (kcal/mol) |
| --- | --- | --- |
| C-S | [CH3] (methyl radical) + CC(=O)C1CC(=O)N([S])C1 | 64.8 |
| N-S | C[S] + CC(=O)C1C[N]C(=O)C1 | 72.0 |
| C-C | CSN1C[CH]CC1=O + C[C]=O (acetyl radical) | 80.8 |
| C-C | CSN1CC([C]=O)CC1=O + [CH3] (methyl radical) | 85.4 |
| C-H | [CH2]SN1CC(C(C)=O)CC1=O + [H] (hydrogen atom) | 95.7 |
| C-H | CSN1[CH]C(C(C)=O)CC1=O + [H] (hydrogen atom) | 92.7 |
| C-H | CSN1C[C](C(C)=O)CC1=O + [H] (hydrogen atom) | 88.4 |
| C-H | [CH2]C(=O)C1CC(=O)N(SC)C1 + [H] (hydrogen atom) | 96.0 |
| C-H | CSN1CC(C(C)=O)[CH]C1=O + [H] (hydrogen atom) | 95.0 |

### NCC(CN)C1CC1

| bond | radicals formed | enthalpy of homolysis (kcal/mol) |
| --- | --- | --- |
| C-N | [NH2] (amino radical) + [CH2]C(CN)C1CC1 | 85.7 |
| C-C | [CH2]N + NC[CH]C1CC1 | 79.7 |
| C-C | NC[CH]CN + [CH]1CC1 | 98.3 |
| N-H | [NH]CC(CN)C1CC1 + [H] (hydrogen atom) | 99.5 |
| C-H | N[CH]C(CN)C1CC1 + [H] (hydrogen atom) | 90.6 |
| C-H | NC[C](CN)C1CC1 + [H] (hydrogen atom) | 97.2 |
| C-H | NCC(CN)[C]1CC1 + [H] (hydrogen atom) | 106.2 |
| C-H | NCC(CN)C1[CH]C1 + [H] (hydrogen atom) | 108.6 |

### O=Cc1cccc(OCBr)c1

| bond | radicals formed | enthalpy of homolysis (kcal/mol) |
| --- | --- | --- |
| C-C | [CH]=O (formyl radical) + BrCOc1c[c]ccc1 | 99.2 |
| C-O | O=Cc1c[c]ccc1 + [O]CBr | 100.4 |
| C-O | [O]c1cccc(C=O)c1 + [CH2]Br | 67.5 |
| C-Br | [CH2]Oc1cccc(C=O)c1 + [Br] (bromine atom) | 68.3 |
| C-H | O=[C]c1cccc(OCBr)c1 + [H] (hydrogen atom) | 91.3 |
| C-H | O=Cc1[c]ccc(OCBr)c1 + [H] (hydrogen atom) | 114.4 |
| C-H | O=Cc1c[c]cc(OCBr)c1 + [H] (hydrogen atom) | 113.3 |
| C-H | O=Cc1cc[c]c(OCBr)c1 + [H] (hydrogen atom) | 113.4 |
| C-H | O=Cc1cccc(O[CH]Br)c1 + [H] (hydrogen atom) | 97.7 |
| C-H | O=Cc1[c]c(OCBr)ccc1 + [H] (hydrogen atom) | 114.1 |

### O=C(O)CC(O)C(=O)Cc1ccco1

| bond | radicals formed | enthalpy of homolysis (kcal/mol) |
| --- | --- | --- |
| C-O | O=[C]CC(O)C(=O)Cc1ccco1 + [OH] (hydroxyl radical) | 110.4 |
| C-C | O=[C]O + [CH2]C(O)C(=O)Cc1ccco1 | 93.4 |
| C-C | [CH2]C(=O)O + O=C([CH]O)Cc1ccco1 | 68.2 |
| C-O | O=C(O)C[CH]C(=O)Cc1ccco1 + [OH] (hydroxyl radical) | 89.7 |
| C-C | O=C(O)C[CH]O + O=[C]Cc1ccco1 | 81.3 |
| C-C | O=[C]C(O)CC(=O)O + [CH2]c1ccco1 | 70.4 |
| C-C | [CH2]C(=O)C(O)CC(=O)O + [c]1ccco1 | 105.4 |
| O-H | [O]C(=O)CC(O)C(=O)Cc1ccco1 + [H] (hydrogen atom) | 110.6 |
| C-H | O=C(O)[CH]C(O)C(=O)Cc1ccco1 + [H] (hydrogen atom) | 95.2 |
| C-H | O=C(O)C[C](O)C(=O)Cc1ccco1 + [H] (hydrogen atom) | 80.9 |
| O-H | [O]C(CC(=O)O)C(=O)Cc1ccco1 + [H] (hydrogen atom) | 108.0 |
| C-H | O=C(O)CC(O)C(=O)[CH]c1ccco1 + [H] (hydrogen atom) | 78.9 |
| C-H | O=C(O)CC(O)C(=O)Cc1[c]cco1 + [H] (hydrogen atom) | 120.4 |
| C-H | O=C(O)CC(O)C(=O)Cc1c[c]co1 + [H] (hydrogen atom) | 120.1 |
| C-H | O=C(O)CC(O)C(=O)Cc1cc[c]o1 + [H] (hydrogen atom) | 120.2 |

### CN=CCC1CC1

| bond | radicals formed | enthalpy of homolysis (kcal/mol) |
| --- | --- | --- |
| C-N | [CH3] (methyl radical) + [N]=CCC1CC1 | 74.0 |
| C-C | [CH]=NC + [CH2]C1CC1 | 86.8 |
| C-C | [CH2]C=NC + [CH]1CC1 | 87.1 |
| C-H | [CH2]N=CCC1CC1 + [H] (hydrogen atom) | 89.0 |
| C-H | CN=[C]CC1CC1 + [H] (hydrogen atom) | 96.9 |
| C-H | CN=C[CH]C1CC1 + [H] (hydrogen atom) | 84.9 |
| C-H | CN=CC[C]1CC1 + [H] (hydrogen atom) | 106.5 |
| C-H | CN=CCC1[CH]C1 + [H] (hydrogen atom) | 108.9 |